# Enthalpies of homolysis (computed, isolated molecules, 298.15 K, machine-learned potential, ±3 kJ/mol)

## COC(=O)C(CCO)C(=O)NCS(C)(=O)=O

{"bond": "C-O", "radicals_formed": "methyl radical ([CH3]) + CS(=O)(=O)CNC(=O)C(CCO)C([O])=O", "enthalpy_of_homolysis_kj_per_mol": 380}
{"bond": "C-O", "radicals_formed": "methoxy radical (C[O]) + CS(=O)(=O)CNC(=O)C([C]=O)CCO", "enthalpy_of_homolysis_kj_per_mol": 429}
{"bond": "C-C", "radicals_formed": "CO[C]=O + CS(=O)(=O)CNC(=O)[CH]CCO", "enthalpy_of_homolysis_kj_per_mol": 364}
{"bond": "C-C", "radicals_formed": "COC(=O)[CH]C(=O)NCS(C)(=O)=O + [CH2]CO", "enthalpy_of_homolysis_kj_per_mol": 353}
{"bond": "C-C", "radicals_formed": "[CH2]C(C(=O)NCS(C)(=O)=O)C(=O)OC + [CH2]O", "enthalpy_of_homolysis_kj_per_mol": 376}
{"bond": "C-O", "radicals_formed": "[CH2]CC(C(=O)NCS(C)(=O)=O)C(=O)OC + hydroxyl radical ([OH])", "enthalpy_of_homolysis_kj_per_mol": 402}
{"bond": "C-C", "radicals_formed": "COC(=O)[CH]CCO + CS(=O)(=O)CN[C]=O", "enthalpy_of_homolysis_kj_per_mol": 352}
{"bond": "C-N", "radicals_formed": "COC(=O)C([C]=O)CCO + CS(=O)(=O)C[NH]", "enthalpy_of_homolysis_kj_per_mol": 429}
{"bond": "C-N", "radicals_formed": "COC(=O)C(CCO)C([NH])=O + [CH2]S(C)(=O)=O", "enthalpy_of_homolysis_kj_per_mol": 433}
{"bond": "C-S", "radicals_formed": "[CH2]NC(=O)C(CCO)C(=O)OC + C[S](=O)=O", "enthalpy_of_homolysis_kj_per_mol": 270}
{"bond": "C-S", "radicals_formed": "COC(=O)C(CCO)C(=O)NC[S](=O)=O + methyl radical ([CH3])", "enthalpy_of_homolysis_kj_per_mol": 299}
{"bond": "C-H", "radicals_formed": "[CH2]OC(=O)C(CCO)C(=O)NCS(C)(=O)=O + hydrogen atom ([H])", "enthalpy_of_homolysis_kj_per_mol": 419}
{"bond": "C-H", "radicals_formed": "COC(=O)[C](CCO)C(=O)NCS(C)(=O)=O + hydrogen atom ([H])", "enthalpy_of_homolysis_kj_per_mol": 378}
{"bond": "C-H", "radicals_formed": "COC(=O)C([CH]CO)C(=O)NCS(C)(=O)=O + hydrogen atom ([H])", "enthalpy_of_homolysis_kj_per_mol": 423}
{"bond": "C-H", "radicals_formed": "COC(=O)C(C[CH]O)C(=O)NCS(C)(=O)=O + hydrogen atom ([H])", "enthalpy_of_homolysis_kj_per_mol": 405}
{"bond": "O-H", "radicals_formed": "COC(=O)C(CC[O])C(=O)NCS(C)(=O)=O + hydrogen atom ([H])", "enthalpy_of_homolysis_kj_per_mol": 449}
{"bond": "N-H", "radicals_formed": "COC(=O)C(CCO)C(=O)[N]CS(C)(=O)=O + hydrogen atom ([H])", "enthalpy_of_homolysis_kj_per_mol": 485}
{"bond": "C-H", "radicals_formed": "COC(=O)C(CCO)C(=O)N[CH]S(C)(=O)=O + hydrogen atom ([H])", "enthalpy_of_homolysis_kj_per_mol": 403}
{"bond": "C-H", "radicals_formed": "[CH2]S(=O)(=O)CNC(=O)C(CCO)C(=O)OC + hydrogen atom ([H])", "enthalpy_of_homolysis_kj_per_mol": 436}

## COC(=O)CC(C(=O)O)C(=O)NCCO

{"bond": "C-O", "radicals_formed": "methyl radical ([CH3]) + [O]C(=O)CC(C(=O)O)C(=O)NCCO", "enthalpy_of_homolysis_kj_per_mol": 377}
{"bond": "C-O", "radicals_formed": "methoxy radical (C[O]) + O=[C]CC(C(=O)O)C(=O)NCCO", "enthalpy_of_homolysis_kj_per_mol": 424}
{"bond": "C-C", "radicals_formed": "CO[C]=O + [CH2]C(C(=O)O)C(=O)NCCO", "enthalpy_of_homolysis_kj_per_mol": 400}
{"bond": "C-C", "radicals_formed": "[CH2]C(=O)OC + O=C(O)[CH]C(=O)NCCO", "enthalpy_of_homolysis_kj_per_mol": 335}
{"bond": "C-C", "radicals_formed": "COC(=O)C[CH]C(=O)NCCO + O=[C]O", "enthalpy_of_homolysis_kj_per_mol": 366}
{"bond": "C-O", "radicals_formed": "COC(=O)CC([C]=O)C(=O)NCCO + hydroxyl radical ([OH])", "enthalpy_of_homolysis_kj_per_mol": 464}
{"bond": "C-C", "radicals_formed": "COC(=O)C[CH]C(=O)O + O=[C]NCCO", "enthalpy_of_homolysis_kj_per_mol": 347}
{"bond": "C-N", "radicals_formed": "COC(=O)CC([C]=O)C(=O)O + [NH]CCO", "enthalpy_of_homolysis_kj_per_mol": 419}
{"bond": "C-N", "radicals_formed": "COC(=O)CC(C([NH])=O)C(=O)O + [CH2]CO", "enthalpy_of_homolysis_kj_per_mol": 422}
{"bond": "C-C", "radicals_formed": "[CH2]NC(=O)C(CC(=O)OC)C(=O)O + [CH2]O", "enthalpy_of_homolysis_kj_per_mol": 343}
{"bond": "C-O", "radicals_formed": "[CH2]CNC(=O)C(CC(=O)OC)C(=O)O + hydroxyl radical ([OH])", "enthalpy_of_homolysis_kj_per_mol": 406}
{"bond": "C-H", "radicals_formed": "[CH2]OC(=O)CC(C(=O)O)C(=O)NCCO + hydrogen atom ([H])", "enthalpy_of_homolysis_kj_per_mol": 414}
{"bond": "C-H", "radicals_formed": "COC(=O)[CH]C(C(=O)O)C(=O)NCCO + hydrogen atom ([H])", "enthalpy_of_homolysis_kj_per_mol": 399}
{"bond": "C-H", "radicals_formed": "COC(=O)C[C](C(=O)O)C(=O)NCCO + hydrogen atom ([H])", "enthalpy_of_homolysis_kj_per_mol": 375}
{"bond": "O-H", "radicals_formed": "COC(=O)CC(C([O])=O)C(=O)NCCO + hydrogen atom ([H])", "enthalpy_of_homolysis_kj_per_mol": 467}
{"bond": "N-H", "radicals_formed": "COC(=O)CC(C(=O)O)C(=O)[N]CCO + hydrogen atom ([H])", "enthalpy_of_homolysis_kj_per_mol": 457}
{"bond": "C-H", "radicals_formed": "COC(=O)CC(C(=O)O)C(=O)N[CH]CO + hydrogen atom ([H])", "enthalpy_of_homolysis_kj_per_mol": 389}
{"bond": "C-H", "radicals_formed": "COC(=O)CC(C(=O)O)C(=O)NC[CH]O + hydrogen atom ([H])", "enthalpy_of_homolysis_kj_per_mol": 385}
{"bond": "O-H", "radicals_formed": "COC(=O)CC(C(=O)O)C(=O)NCC[O] + hydrogen atom ([H])", "enthalpy_of_homolysis_kj_per_mol": 442}

## COC(=O)CC(NC(C)=O)C(=O)NCS

{"bond": "C-O", "radicals_formed": "methyl radical ([CH3]) + CC(=O)NC(CC([O])=O)C(=O)NCS", "enthalpy_of_homolysis_kj_per_mol": 380}
{"bond": "C-O", "radicals_formed": "methoxy radical (C[O]) + CC(=O)NC(C[C]=O)C(=O)NCS", "enthalpy_of_homolysis_kj_per_mol": 429}
{"bond": "C-C", "radicals_formed": "CO[C]=O + [CH2]C(NC(C)=O)C(=O)NCS", "enthalpy_of_homolysis_kj_per_mol": 403}
{"bond": "C-C", "radicals_formed": "[CH2]C(=O)OC + CC(=O)N[CH]C(=O)NCS", "enthalpy_of_homolysis_kj_per_mol": 312}
{"bond": "C-N", "radicals_formed": "COC(=O)C[CH]C(=O)NCS + CC([NH])=O", "enthalpy_of_homolysis_kj_per_mol": 397}
{"bond": "C-N", "radicals_formed": "COC(=O)CC([NH])C(=O)NCS + acetyl radical (C[C]=O)", "enthalpy_of_homolysis_kj_per_mol": 414}
{"bond": "C-C", "radicals_formed": "COC(=O)CC(N[C]=O)C(=O)NCS + methyl radical ([CH3])", "enthalpy_of_homolysis_kj_per_mol": 374}
{"bond": "C-C", "radicals_formed": "COC(=O)C[CH]NC(C)=O + O=[C]NCS", "enthalpy_of_homolysis_kj_per_mol": 359}
{"bond": "C-N", "radicals_formed": "COC(=O)CC([C]=O)NC(C)=O + [NH]CS", "enthalpy_of_homolysis_kj_per_mol": 425}
{"bond": "C-N", "radicals_formed": "COC(=O)CC(NC(C)=O)C([NH])=O + [CH2]S", "enthalpy_of_homolysis_kj_per_mol": 396}
{"bond": "C-S", "radicals_formed": "[CH2]NC(=O)C(CC(=O)OC)NC(C)=O + sulfanyl radical ([SH])", "enthalpy_of_homolysis_kj_per_mol": 289}
{"bond": "C-H", "radicals_formed": "[CH2]OC(=O)CC(NC(C)=O)C(=O)NCS + hydrogen atom ([H])", "enthalpy_of_homolysis_kj_per_mol": 419}
{"bond": "C-H", "radicals_formed": "COC(=O)[CH]C(NC(C)=O)C(=O)NCS + hydrogen atom ([H])", "enthalpy_of_homolysis_kj_per_mol": 399}
{"bond": "C-H", "radicals_formed": "COC(=O)C[C](NC(C)=O)C(=O)NCS + hydrogen atom ([H])", "enthalpy_of_homolysis_kj_per_mol": 379}
{"bond": "N-H", "radicals_formed": "COC(=O)CC([N]C(C)=O)C(=O)NCS + hydrogen atom ([H])", "enthalpy_of_homolysis_kj_per_mol": 462}
{"bond": "C-H", "radicals_formed": "[CH2]C(=O)NC(CC(=O)OC)C(=O)NCS + hydrogen atom ([H])", "enthalpy_of_homolysis_kj_per_mol": 412}
{"bond": "N-H", "radicals_formed": "COC(=O)CC(NC(C)=O)C(=O)[N]CS + hydrogen atom ([H])", "enthalpy_of_homolysis_kj_per_mol": 458}
{"bond": "C-H", "radicals_formed": "COC(=O)CC(NC(C)=O)C(=O)N[CH]S + hydrogen atom ([H])", "enthalpy_of_homolysis_kj_per_mol": 394}
{"bond": "S-H", "radicals_formed": "COC(=O)CC(NC(C)=O)C(=O)NC[S] + hydrogen atom ([H])", "enthalpy_of_homolysis_kj_per_mol": 370}

## COC(=O)CNC(=O)C(CBr)NC(C)=O

{"bond": "C-O", "radicals_formed": "methyl radical ([CH3]) + CC(=O)NC(CBr)C(=O)NCC([O])=O", "enthalpy_of_homolysis_kj_per_mol": 371}
{"bond": "C-O", "radicals_formed": "methoxy radical (C[O]) + CC(=O)NC(CBr)C(=O)NC[C]=O", "enthalpy_of_homolysis_kj_per_mol": 423}
{"bond": "C-C", "radicals_formed": "CO[C]=O + [CH2]NC(=O)C(CBr)NC(C)=O", "enthalpy_of_homolysis_kj_per_mol": 360}
{"bond": "C-N", "radicals_formed": "[CH2]C(=O)OC + CC(=O)NC(CBr)C([NH])=O", "enthalpy_of_homolysis_kj_per_mol": 397}
{"bond": "C-N", "radicals_formed": "COC(=O)C[NH] + CC(=O)NC([C]=O)CBr", "enthalpy_of_homolysis_kj_per_mol": 420}
{"bond": "C-C", "radicals_formed": "COC(=O)CN[C]=O + CC(=O)N[CH]CBr", "enthalpy_of_homolysis_kj_per_mol": 333}
{"bond": "C-C", "radicals_formed": "COC(=O)CNC(=O)[CH]NC(C)=O + [CH2]Br", "enthalpy_of_homolysis_kj_per_mol": 313}
{"bond": "C-Br", "radicals_formed": "[CH2]C(NC(C)=O)C(=O)NCC(=O)OC + bromine atom ([Br])", "enthalpy_of_homolysis_kj_per_mol": 293}
{"bond": "C-N", "radicals_formed": "COC(=O)CNC(=O)[CH]CBr + CC([NH])=O", "enthalpy_of_homolysis_kj_per_mol": 389}
{"bond": "C-N", "radicals_formed": "COC(=O)CNC(=O)C([NH])CBr + acetyl radical (C[C]=O)", "enthalpy_of_homolysis_kj_per_mol": 403}
{"bond": "C-C", "radicals_formed": "COC(=O)CNC(=O)C(CBr)N[C]=O + methyl radical ([CH3])", "enthalpy_of_homolysis_kj_per_mol": 375}
{"bond": "C-H", "radicals_formed": "[CH2]OC(=O)CNC(=O)C(CBr)NC(C)=O + hydrogen atom ([H])", "enthalpy_of_homolysis_kj_per_mol": 418}
{"bond": "C-H", "radicals_formed": "COC(=O)[CH]NC(=O)C(CBr)NC(C)=O + hydrogen atom ([H])", "enthalpy_of_homolysis_kj_per_mol": 358}
{"bond": "N-H", "radicals_formed": "COC(=O)C[N]C(=O)C(CBr)NC(C)=O + hydrogen atom ([H])", "enthalpy_of_homolysis_kj_per_mol": 458}
{"bond": "C-H", "radicals_formed": "COC(=O)CNC(=O)[C](CBr)NC(C)=O + hydrogen atom ([H])", "enthalpy_of_homolysis_kj_per_mol": 376}
{"bond": "C-H", "radicals_formed": "COC(=O)CNC(=O)C([CH]Br)NC(C)=O + hydrogen atom ([H])", "enthalpy_of_homolysis_kj_per_mol": 416}
{"bond": "N-H", "radicals_formed": "COC(=O)CNC(=O)C(CBr)[N]C(C)=O + hydrogen atom ([H])", "enthalpy_of_homolysis_kj_per_mol": 453}
{"bond": "C-H", "radicals_formed": "[CH2]C(=O)NC(CBr)C(=O)NCC(=O)OC + hydrogen atom ([H])", "enthalpy_of_homolysis_kj_per_mol": 412}

## COC(=O)CNC(=O)C(CC(C)(C)C)C1CC1

{"bond": "C-O", "radicals_formed": "methyl radical ([CH3]) + CC(C)(C)CC(C(=O)NCC([O])=O)C1CC1", "enthalpy_of_homolysis_kj_per_mol": 375}
{"bond": "C-O", "radicals_formed": "methoxy radical (C[O]) + CC(C)(C)CC(C(=O)NC[C]=O)C1CC1", "enthalpy_of_homolysis_kj_per_mol": 428}
{"bond": "C-C", "radicals_formed": "CO[C]=O + [CH2]NC(=O)C(CC(C)(C)C)C1CC1", "enthalpy_of_homolysis_kj_per_mol": 367}
{"bond": "C-N", "radicals_formed": "[CH2]C(=O)OC + CC(C)(C)CC(C([NH])=O)C1CC1", "enthalpy_of_homolysis_kj_per_mol": 388}
{"bond": "C-N", "radicals_formed": "COC(=O)C[NH] + CC(C)(C)CC([C]=O)C1CC1", "enthalpy_of_homolysis_kj_per_mol": 410}
{"bond": "C-C", "radicals_formed": "COC(=O)CN[C]=O + CC(C)(C)C[CH]C1CC1", "enthalpy_of_homolysis_kj_per_mol": 355}
{"bond": "C-C", "radicals_formed": "COC(=O)CNC(=O)[CH]C1CC1 + [CH2]C(C)(C)C", "enthalpy_of_homolysis_kj_per_mol": 336}
{"bond": "C-C", "radicals_formed": "[CH2]C(C(=O)NCC(=O)OC)C1CC1 + tert-butyl radical (C[C](C)C)", "enthalpy_of_homolysis_kj_per_mol": 364}
{"bond": "C-C", "radicals_formed": "COC(=O)CNC(=O)C(C[C](C)C)C1CC1 + methyl radical ([CH3])", "enthalpy_of_homolysis_kj_per_mol": 359}
{"bond": "C-C", "radicals_formed": "COC(=O)CNC(=O)[CH]CC(C)(C)C + [CH]1CC1", "enthalpy_of_homolysis_kj_per_mol": 382}
{"bond": "C-H", "radicals_formed": "[CH2]OC(=O)CNC(=O)C(CC(C)(C)C)C1CC1 + hydrogen atom ([H])", "enthalpy_of_homolysis_kj_per_mol": 418}
{"bond": "C-H", "radicals_formed": "COC(=O)[CH]NC(=O)C(CC(C)(C)C)C1CC1 + hydrogen atom ([H])", "enthalpy_of_homolysis_kj_per_mol": 351}
{"bond": "N-H", "radicals_formed": "COC(=O)C[N]C(=O)C(CC(C)(C)C)C1CC1 + hydrogen atom ([H])", "enthalpy_of_homolysis_kj_per_mol": 466}
{"bond": "C-H", "radicals_formed": "COC(=O)CNC(=O)[C](CC(C)(C)C)C1CC1 + hydrogen atom ([H])", "enthalpy_of_homolysis_kj_per_mol": 392}
{"bond": "C-H", "radicals_formed": "COC(=O)CNC(=O)C([CH]C(C)(C)C)C1CC1 + hydrogen atom ([H])", "enthalpy_of_homolysis_kj_per_mol": 414}
{"bond": "C-H", "radicals_formed": "[CH2]C(C)(C)CC(C(=O)NCC(=O)OC)C1CC1 + hydrogen atom ([H])", "enthalpy_of_homolysis_kj_per_mol": 425}
{"bond": "C-H", "radicals_formed": "COC(=O)CNC(=O)C(CC(C)(C)C)[C]1CC1 + hydrogen atom ([H])", "enthalpy_of_homolysis_kj_per_mol": 449}
{"bond": "C-H", "radicals_formed": "COC(=O)CNC(=O)C(CC(C)(C)C)C1[CH]C1 + hydrogen atom ([H])", "enthalpy_of_homolysis_kj_per_mol": 456}

## COC(=O)CNC(=O)C(CC(C)=O)C(=O)O

{"bond": "C-O", "radicals_formed": "methyl radical ([CH3]) + CC(=O)CC(C(=O)O)C(=O)NCC([O])=O", "enthalpy_of_homolysis_kj_per_mol": 378}
{"bond": "C-O", "radicals_formed": "methoxy radical (C[O]) + CC(=O)CC(C(=O)O)C(=O)NC[C]=O", "enthalpy_of_homolysis_kj_per_mol": 427}
{"bond": "C-C", "radicals_formed": "CO[C]=O + [CH2]NC(=O)C(CC(C)=O)C(=O)O", "enthalpy_of_homolysis_kj_per_mol": 371}
{"bond": "C-N", "radicals_formed": "[CH2]C(=O)OC + CC(=O)CC(C([NH])=O)C(=O)O", "enthalpy_of_homolysis_kj_per_mol": 404}
{"bond": "C-N", "radicals_formed": "COC(=O)C[NH] + CC(=O)CC([C]=O)C(=O)O", "enthalpy_of_homolysis_kj_per_mol": 432}
{"bond": "C-C", "radicals_formed": "COC(=O)CN[C]=O + CC(=O)C[CH]C(=O)O", "enthalpy_of_homolysis_kj_per_mol": 360}
{"bond": "C-C", "radicals_formed": "COC(=O)CNC(=O)[CH]C(=O)O + [CH2]C(C)=O", "enthalpy_of_homolysis_kj_per_mol": 336}
{"bond": "C-C", "radicals_formed": "[CH2]C(C(=O)O)C(=O)NCC(=O)OC + acetyl radical (C[C]=O)", "enthalpy_of_homolysis_kj_per_mol": 377}
{"bond": "C-C", "radicals_formed": "COC(=O)CNC(=O)C(C[C]=O)C(=O)O + methyl radical ([CH3])", "enthalpy_of_homolysis_kj_per_mol": 371}
{"bond": "C-C", "radicals_formed": "COC(=O)CNC(=O)[CH]CC(C)=O + O=[C]O", "enthalpy_of_homolysis_kj_per_mol": 381}
{"bond": "C-O", "radicals_formed": "COC(=O)CNC(=O)C([C]=O)CC(C)=O + hydroxyl radical ([OH])", "enthalpy_of_homolysis_kj_per_mol": 469}
{"bond": "C-H", "radicals_formed": "[CH2]OC(=O)CNC(=O)C(CC(C)=O)C(=O)O + hydrogen atom ([H])", "enthalpy_of_homolysis_kj_per_mol": 419}
{"bond": "C-H", "radicals_formed": "COC(=O)[CH]NC(=O)C(CC(C)=O)C(=O)O + hydrogen atom ([H])", "enthalpy_of_homolysis_kj_per_mol": 369}
{"bond": "N-H", "radicals_formed": "COC(=O)C[N]C(=O)C(CC(C)=O)C(=O)O + hydrogen atom ([H])", "enthalpy_of_homolysis_kj_per_mol": 477}
{"bond": "C-H", "radicals_formed": "COC(=O)CNC(=O)[C](CC(C)=O)C(=O)O + hydrogen atom ([H])", "enthalpy_of_homolysis_kj_per_mol": 379}
{"bond": "C-H", "radicals_formed": "COC(=O)CNC(=O)C([CH]C(C)=O)C(=O)O + hydrogen atom ([H])", "enthalpy_of_homolysis_kj_per_mol": 394}
{"bond": "C-H", "radicals_formed": "[CH2]C(=O)CC(C(=O)O)C(=O)NCC(=O)OC + hydrogen atom ([H])", "enthalpy_of_homolysis_kj_per_mol": 407}
{"bond": "O-H", "radicals_formed": "COC(=O)CNC(=O)C(CC(C)=O)C([O])=O + hydrogen atom ([H])", "enthalpy_of_homolysis_kj_per_mol": 471}

## COC(=O)CNC(=O)C(CC(F)(F)F)SC

{"bond": "C-O", "radicals_formed": "methyl radical ([CH3]) + CSC(CC(F)(F)F)C(=O)NCC([O])=O", "enthalpy_of_homolysis_kj_per_mol": 375}
{"bond": "C-O", "radicals_formed": "methoxy radical (C[O]) + CSC(CC(F)(F)F)C(=O)NC[C]=O", "enthalpy_of_homolysis_kj_per_mol": 424}
{"bond": "C-C", "radicals_formed": "CO[C]=O + [CH2]NC(=O)C(CC(F)(F)F)SC", "enthalpy_of_homolysis_kj_per_mol": 367}
{"bond": "C-N", "radicals_formed": "[CH2]C(=O)OC + CSC(CC(F)(F)F)C([NH])=O", "enthalpy_of_homolysis_kj_per_mol": 391}
{"bond": "C-N", "radicals_formed": "COC(=O)C[NH] + CSC([C]=O)CC(F)(F)F", "enthalpy_of_homolysis_kj_per_mol": 415}
{"bond": "C-C", "radicals_formed": "COC(=O)CN[C]=O + CS[CH]CC(F)(F)F", "enthalpy_of_homolysis_kj_per_mol": 338}
{"bond": "C-C", "radicals_formed": "COC(=O)CNC(=O)[CH]SC + [CH2]C(F)(F)F", "enthalpy_of_homolysis_kj_per_mol": 338}
{"bond": "C-C", "radicals_formed": "[CH2]C(SC)C(=O)NCC(=O)OC + F[C](F)F", "enthalpy_of_homolysis_kj_per_mol": 413}
{"bond": "C-F", "radicals_formed": "COC(=O)CNC(=O)C(C[C](F)F)SC + fluorine atom ([F])", "enthalpy_of_homolysis_kj_per_mol": 534}
{"bond": "C-S", "radicals_formed": "COC(=O)CNC(=O)[CH]CC(F)(F)F + C[S]", "enthalpy_of_homolysis_kj_per_mol": 281}
{"bond": "C-S", "radicals_formed": "COC(=O)CNC(=O)C([S])CC(F)(F)F + methyl radical ([CH3])", "enthalpy_of_homolysis_kj_per_mol": 318}
{"bond": "C-H", "radicals_formed": "[CH2]OC(=O)CNC(=O)C(CC(F)(F)F)SC + hydrogen atom ([H])", "enthalpy_of_homolysis_kj_per_mol": 419}
{"bond": "C-H", "radicals_formed": "COC(=O)[CH]NC(=O)C(CC(F)(F)F)SC + hydrogen atom ([H])", "enthalpy_of_homolysis_kj_per_mol": 356}
{"bond": "N-H", "radicals_formed": "COC(=O)C[N]C(=O)C(CC(F)(F)F)SC + hydrogen atom ([H])", "enthalpy_of_homolysis_kj_per_mol": 461}
{"bond": "C-H", "radicals_formed": "COC(=O)CNC(=O)[C](CC(F)(F)F)SC + hydrogen atom ([H])", "enthalpy_of_homolysis_kj_per_mol": 365}
{"bond": "C-H", "radicals_formed": "COC(=O)CNC(=O)C([CH]C(F)(F)F)SC + hydrogen atom ([H])", "enthalpy_of_homolysis_kj_per_mol": 420}
{"bond": "C-H", "radicals_formed": "[CH2]SC(CC(F)(F)F)C(=O)NCC(=O)OC + hydrogen atom ([H])", "enthalpy_of_homolysis_kj_per_mol": 402}

## COC(=O)CNC(=O)C(CO)C(F)(F)F

{"bond": "C-O", "radicals_formed": "methyl radical ([CH3]) + [O]C(=O)CNC(=O)C(CO)C(F)(F)F", "enthalpy_of_homolysis_kj_per_mol": 384}
{"bond": "C-O", "radicals_formed": "methoxy radical (C[O]) + O=[C]CNC(=O)C(CO)C(F)(F)F", "enthalpy_of_homolysis_kj_per_mol": 432}
{"bond": "C-C", "radicals_formed": "CO[C]=O + [CH2]NC(=O)C(CO)C(F)(F)F", "enthalpy_of_homolysis_kj_per_mol": 368}
{"bond": "C-N", "radicals_formed": "[CH2]C(=O)OC + [NH]C(=O)C(CO)C(F)(F)F", "enthalpy_of_homolysis_kj_per_mol": 400}
{"bond": "C-N", "radicals_formed": "COC(=O)C[NH] + O=[C]C(CO)C(F)(F)F", "enthalpy_of_homolysis_kj_per_mol": 422}
{"bond": "C-C", "radicals_formed": "COC(=O)CN[C]=O + OC[CH]C(F)(F)F", "enthalpy_of_homolysis_kj_per_mol": 379}
{"bond": "C-C", "radicals_formed": "COC(=O)CNC(=O)[CH]C(F)(F)F + [CH2]O", "enthalpy_of_homolysis_kj_per_mol": 372}
{"bond": "C-O", "radicals_formed": "[CH2]C(C(=O)NCC(=O)OC)C(F)(F)F + hydroxyl radical ([OH])", "enthalpy_of_homolysis_kj_per_mol": 408}
{"bond": "C-C", "radicals_formed": "COC(=O)CNC(=O)[CH]CO + F[C](F)F", "enthalpy_of_homolysis_kj_per_mol": 388}
{"bond": "C-F", "radicals_formed": "COC(=O)CNC(=O)C(CO)[C](F)F + fluorine atom ([F])", "enthalpy_of_homolysis_kj_per_mol": 528}
{"bond": "C-H", "radicals_formed": "[CH2]OC(=O)CNC(=O)C(CO)C(F)(F)F + hydrogen atom ([H])", "enthalpy_of_homolysis_kj_per_mol": 421}
{"bond": "C-H", "radicals_formed": "COC(=O)[CH]NC(=O)C(CO)C(F)(F)F + hydrogen atom ([H])", "enthalpy_of_homolysis_kj_per_mol": 363}
{"bond": "N-H", "radicals_formed": "COC(=O)C[N]C(=O)C(CO)C(F)(F)F + hydrogen atom ([H])", "enthalpy_of_homolysis_kj_per_mol": 464}
{"bond": "C-H", "radicals_formed": "COC(=O)CNC(=O)[C](CO)C(F)(F)F + hydrogen atom ([H])", "enthalpy_of_homolysis_kj_per_mol": 413}
{"bond": "C-H", "radicals_formed": "COC(=O)CNC(=O)C([CH]O)C(F)(F)F + hydrogen atom ([H])", "enthalpy_of_homolysis_kj_per_mol": 396}
{"bond": "O-H", "radicals_formed": "COC(=O)CNC(=O)C(C[O])C(F)(F)F + hydrogen atom ([H])", "enthalpy_of_homolysis_kj_per_mol": 455}